# Computed heats of reaction (isolated molecules, 298.15 K, ±0.4 kcal/mol)

reaction: ΔH (kcal/mol), Gibbs energy of reaction (kcal/mol), log10 K
- C=C=CC + hydrogen chloride (Cl) → CC=CCCl: -25.1, -14.7, 10.7
- C=C=CC + chlorine (ClCl) → C=C=CCCl + hydrogen chloride (Cl): -27.3, -27.0, 19.8
- C=C=CC + bromine (BrBr) → CC=C(Br)CBr: -38.8, -27.9, 20.5
- C=C=CC + bromine (BrBr) → C=C(Br)C(C)Br: -38.2, -26.6, 19.5
- C=C=CC + hydrogen bromide (Br) → CC=CCBr: -27.8, -17.3, 12.7
- C=C=CC + hydrogen ([H][H]) → CC=CC: -41.4, -32.2, 23.6
- C=C=CC + water (O) → C=CC(C)O: -20.6, -9.2, 6.7
- C=C=CC + 1,3-butadiene (C=CC=C) → C=C1CC=CCC1C: -51.0, -35.8, 26.3
- NC(=O)C1CCOCC1 + chlorine (ClCl) → NC(=O)C1CCOCC1Cl + hydrogen chloride (Cl): -31.7, -30.6, 22.4
- NC(=O)C1CCOCC1 + chlorine (ClCl) → NC(=O)C1CCOC(Cl)C1 + hydrogen chloride (Cl): -34.8, -33.9, 24.9
- NC(=O)C1CCOCC1 + methane (C) → CC1CCOCC1 + formamide (NC=O): 9.5, 7.8, -5.7
- NC(=O)C1CCOCC1 + water (O) → ammonia (N) + O=C(O)C1CCOCC1: 0.4, 1.1, -0.8